## Computed geometry and vibrations (gas phase, Å, at the energy minimum)

### COC/C=C\C#N, C5H7NO

14
C5H7NO
C -2.448 -1.041 -0.660
C -1.295 -1.176 -1.497
H -1.407 -1.802 -2.370
C 1.704 0.899 1.526
H 1.741 1.943 1.201
C 0.100 0.340 -0.065
H -0.673 0.209 0.699
H 2.683 0.599 1.886
H 0.977 0.808 2.337
C -0.138 -0.563 -1.227
N -3.385 -0.936 0.013
H 0.062 1.386 -0.401
H 0.702 -0.710 -1.893
O 1.377 0.045 0.451

Frequencies (harmonic, cm-1): 52, 84, 131, 210, 230, 302, 390, 438, 543, 678, 744, 921, 974, 1000, 1022, 1106, 1172, 1187, 1222, 1242, 1279, 1380, 1442, 1482, 1501, 1509, 1522, 1685, 2275, 2969, 3001, 3027, 3060, 3150, 3188, 3213
Zero-point energy: 3.058 eV
Entropy at 298.15 K (vibrations below 60 cm^-1 counted as 60): 367.8 J/(mol K)
Rotational constants (GHz): 6.288, 1.274, 1.096

### Cc1ccc(/C=C/C#N)cc1, C10H9N

20
C10H9N
H -1.729 -1.475 -1.866
H 0.099 -2.058 -3.506
C 1.203 0.026 -1.116
H -1.696 0.366 2.419
H 1.676 0.983 0.729
C 0.564 -1.100 -3.282
H 1.636 -1.192 -3.440
H 0.182 -0.372 -3.998
N -0.692 1.882 5.345
H 1.138 1.491 2.741
H -2.243 -0.724 0.420
C 0.259 -0.669 -1.876
C 0.919 0.448 0.173
C -0.328 0.185 0.749
C -0.339 1.585 4.281
C -1.273 -0.509 -0.010
C -0.686 0.599 2.103
C 0.117 1.229 2.977
H 2.175 0.237 -1.543
C -0.982 -0.932 -1.300

Frequencies (harmonic, cm-1): 11, 38, 77, 98, 171, 221, 318, 326, 380, 408, 454, 495, 538, 571, 650, 718, 783, 811, 843, 859, 868, 962, 985, 994, 1007, 1022, 1038, 1064, 1136, 1204, 1235, 1246, 1296, 1327, 1336, 1356, 1419, 1443, 1496, 1500, 1554, 1615, 1660, 1674, 2271, 3041, 3109, 3132, 3167, 3173, 3176, 3189, 3194, 3202
Zero-point energy: 4.331 eV
Entropy at 298.15 K (vibrations below 60 cm^-1 counted as 60): 424.5 J/(mol K)
Rotational constants (GHz): 4.942, 0.449, 0.413